Computed heats of reaction (isolated molecules, 298.15 K, ±0.6 to 1.2 kcal/mol)

reaction,type,ΔH (kcal/mol)
CN(C)c1ccc(-c2ccccc2)o1 + O[N+](=O)[O-] (nitric acid) ⇌ CN(C)c1ccc(-c2ccc([N+](=O)[O-])cc2)o1 + O (water),nitration of the aromatic ring with nitric acid,-31.7
CN(C)c1ccc(-c2ccccc2)o1 + ClCl (chlorine) ⇌ CN(C)c1ccc(-c2ccc(Cl)cc2)o1 + Cl (hydrogen chloride),chlorination of the aromatic ring,-29.6
CN(C)c1ccc(-c2ccccc2)o1 + O[N+](=O)[O-] (nitric acid) ⇌ CN(C)c1cc([N+](=O)[O-])c(-c2ccccc2)o1 + O (water),nitration of the aromatic ring with nitric acid,-26.2
CN(C)c1ccc(-c2ccccc2)o1 + ClCl (chlorine) ⇌ CN(CCl)c1ccc(-c2ccccc2)o1 + Cl (hydrogen chloride),chlorination of a saturated carbon,-32.6
CC(N)(C#N)c1ccc(Cl)cc1 + O[N+](=O)[O-] (nitric acid) ⇌ CC(N)(C#N)c1ccc(Cl)cc1[N+](=O)[O-] + O (water),nitration of the aromatic ring with nitric acid,-22.4
CC(N)(C#N)c1ccc(Cl)cc1 + O (water) ⇌ CC(N)(C(N)=O)c1ccc(Cl)cc1,addition of water to the C≡N bond,-19.8
CC(N)(C#N)c1ccc(Cl)cc1 + ClCl (chlorine) ⇌ CC(N)(C#N)c1ccc(Cl)cc1Cl + Cl (hydrogen chloride),chlorination of the aromatic ring,-25.2
CC(N)(C#N)c1ccc(Cl)cc1 + O[N+](=O)[O-] (nitric acid) ⇌ CC(N)(C#N)c1ccc(Cl)c([N+](=O)[O-])c1 + O (water),nitration of the aromatic ring with nitric acid,-22.8
O=C(Nc1cccnc1[N+](=O)[O-])C12CCCNCC1CCC2 + O (water) ⇌ Nc1cccnc1[N+](=O)[O-] + O=C(O)C12CCCNCC1CCC2,hydrolysis of the C(=O)-N bond,5.6
O=C(Nc1cccnc1[N+](=O)[O-])C12CCCNCC1CCC2 + ClCl (chlorine) ⇌ O=C(Nc1c(Cl)ccnc1[N+](=O)[O-])C12CCCNCC1CCC2 + Cl (hydrogen chloride),chlorination of the aromatic ring,-24.8
O=C(Nc1cccnc1[N+](=O)[O-])C12CCCNCC1CCC2 + C (methane) ⇌ CC12CCCNCC1CCC2 + O=CNc1cccnc1[N+](=O)[O-],exchange of groups with methane,13.3
O=C(Nc1cccnc1[N+](=O)[O-])C12CCCNCC1CCC2 + ClCl (chlorine) ⇌ O=C(Nc1cccnc1[N+](=O)[O-])C12CCCC1CNCCC2Cl + Cl (hydrogen chloride),chlorination of a saturated carbon,-26.3
CN(CCO)C(=O)CCl ⇌ C=CN(C)C(=O)CCl + O (water),loss of water,6.2
CN(CCO)C(=O)CCl + ClCl (chlorine) ⇌ CN(CCO)C(=O)C(Cl)Cl + Cl (hydrogen chloride),chlorination of a saturated carbon,-24.0
CN(CCO)C(=O)CCl + ClCl (chlorine) ⇌ CN(C(=O)CCl)C(Cl)CO + Cl (hydrogen chloride),chlorination of a saturated carbon,-29.1
CN(CCO)C(=O)CCl + O (water) ⇌ CNCCO + O=C(O)CCl,hydrolysis of the C(=O)-N bond,7.5
CS(=O)(=O)C1CCN(C(=O)O)C1 + CO (methanol) ⇌ COC(=O)N1CCC(S(C)(=O)=O)C1 + O (water),esterification with methanol,-4.3
CS(=O)(=O)C1CCN(C(=O)O)C1 + ClCl (chlorine) ⇌ O=C(O)N1CCC(S(=O)(=O)CCl)C1 + Cl (hydrogen chloride),chlorination of a saturated carbon,-22.9
CS(=O)(=O)C1CCN(C(=O)O)C1 + ClCl (chlorine) ⇌ CS(=O)(=O)C1CC(Cl)N(C(=O)O)C1 + Cl (hydrogen chloride),chlorination of a saturated carbon,-32.1
CS(=O)(=O)C1CCN(C(=O)O)C1 + CN (methylamine) ⇌ CNC(=O)N1CCC(S(C)(=O)=O)C1 + O (water),condensation of the acid with methylamine,-4.3
COS(=O)(=O)c1cccc(B(O)O)c1 + ClCl (chlorine) ⇌ COS(=O)(=O)c1cc(B(O)O)ccc1Cl + Cl (hydrogen chloride),chlorination of the aromatic ring,-23.8
COS(=O)(=O)c1cccc(B(O)O)c1 + O (water) ⇌ CO (methanol) + O=S(=O)(O)c1cccc(B(O)O)c1,hydrolysis of the sulfonate or sulfate,5.6
COS(=O)(=O)c1cccc(B(O)O)c1 + ClCl (chlorine) ⇌ O=S(=O)(OCCl)c1cccc(B(O)O)c1 + Cl (hydrogen chloride),chlorination of a saturated carbon,-26.3
COS(=O)(=O)c1cccc(B(O)O)c1 + ClCl (chlorine) ⇌ COS(=O)(=O)c1ccc(Cl)c(B(O)O)c1 + Cl (hydrogen chloride),chlorination of the aromatic ring,-25.7